Bonds broken and formed (calculated, gas phase, 298.15 K, bond dissociation enthalpies in kJ/mol, ±2 kJ/mol)

COC(=O)C1CCN(C)C(=O)C1 + chlorine (ClCl) → COC(=O)C1CC(=O)N(C)C(Cl)C1 + hydrogen chloride (Cl): ΔH -139.8 kJ/mol
  broken: C-H in COC(=O)C1CCN(C)C(=O)C1 380.5, Cl-Cl in chlorine (ClCl) 242.0
  formed: C-Cl in COC(=O)C1CC(=O)N(C)C(Cl)C1 331.2, H-Cl in hydrogen chloride (Cl) 431.1

[N-]=[N+]=CC1CO1 + methane (C) → methyloxirane (CC1CO1) + diazomethane (C=[N+]=[N-]): ΔH 10.1 kJ/mol
  broken: C-C in [N-]=[N+]=CC1CO1 388.3, C-H in methane (C) 438.0
  formed: C-C in methyloxirane (CC1CO1) 404.7, C-H in diazomethane (C=[N+]=[N-]) 411.5